Reaction thermochemistry, computed (isolated molecules, 298.15 K, machine-learned potential, ±0.7 kcal/mol)

reaction	type	reaction enthalpy (kcal/mol)	Gibbs energy of reaction (kcal/mol)
C=COCCN + Cl → NCCOCCCl	addition of hydrogen chloride to the C=C bond	-10.0	-0.2
CC(=O)Nc1nccc(N(C)C)n1 + O[N+](=O)[O-] → CC(=O)Nc1nc(N(C)C)cc([N+](=O)[O-])n1 + O	nitration of the aromatic ring with nitric acid	-28.9	-27.7
O=Cc1ccc(C=O)cc1 + ClCl → O=Cc1ccc(C=O)c(Cl)c1 + Cl	chlorination of the aromatic ring	-26.7	-26.7
C=CC(NC=COc1ccccc1)[N+](=O)[O-] + C → C=CC + O=[N+]([O-])CNC=COc1ccccc1	exchange of groups with methane	3.6	1.7
CC(C)(C)CCc1cccc(F)c1 + ClCl → CC(C)(C)CCc1cc(F)cc(Cl)c1 + Cl	chlorination of the aromatic ring	-29.0	-28.4
COCC(C)(C)C=O + NO → COCC(C)(C)C=NO + O	oxime formation	-12.7	-11.1
CS(=O)(=O)C1CCC1C(=O)O → CS(=O)(=O)C1CCC1 + O=C=O	loss of carbon dioxide	-4.4	-15.1
C=CC1COC(N)C1 + Br → NC1CC(CCBr)CO1	addition of hydrogen bromide to the C=C bond	-16.5	-5.3
O=S(=O)(c1cnc[nH]1)C1CCCCCC1 + O[N+](=O)[O-] → O=[N+]([O-])c1ncc(S(=O)(=O)C2CCCCCC2)[nH]1 + O	nitration of the aromatic ring with nitric acid	-23.6	-21.9
OB(O)CC(O)O → O=C(O)CB(O)O + [H][H]	loss of hydrogen from the alcohol	0.0	-8.8
O=C(O)CC(=O)Nc1ccccc1 + ClCl → O=C(O)CC(=O)Nc1cccc(Cl)c1 + Cl	chlorination of the aromatic ring	-29.4	-28.8